Computed conformers (gas phase, atoms numbered as in the SMILES, hydrogens last, ±0.4 kJ/mol)

CO[C@@](O)(C#N)C[N+](=O)[O-]

conformer  shape                                                                                                       energy above the lowest (kJ/mol)
1          C1-O2-C3-O4 -57°; O2-C3-O4-H14 -74°; O2-C3-C7-N8 58°; C3-C7-N8-O9 50°; hydrogen bond O4-H···O9 1.93 Å       0.0
2          C1-O2-C3-O4 -59°; O2-C3-O4-H14 -169°; O2-C3-C7-N8 -176°; C3-C7-N8-O9 149°; hydrogen bond O4-H···O10 1.98 Å  6.7
3          C1-O2-C3-O4 -173°; O2-C3-O4-H14 -73°; O2-C3-C7-N8 51°; C3-C7-N8-O9 58°; hydrogen bond O4-H···O9 2.00 Å      15.5
4          C1-O2-C3-O4 -65°; O2-C3-O4-H14 93°; O2-C3-C7-N8 -51°; C3-C7-N8-O9 124°                                      18.0
5          C1-O2-C3-O4 -177°; O2-C3-O4-H14 41°; O2-C3-C7-N8 52°; C3-C7-N8-O9 -86°                                      22.0

CO[C@@](O)(C#N)Cc1ccc(C(F)(F)F)cc1

conformer  shape                                                                                        energy above the lowest (kJ/mol)
1          C1-O2-C3-O4 -59°; O2-C3-O4-H21 -71°; O2-C3-C7-C8 69°; C3-C7-C8-C9 96°; C10-C11-C12-F13 -30°  0.0
2          C1-O2-C3-O4 -60°; O2-C3-O4-H21 87°; O2-C3-C7-C8 -175°; C3-C7-C8-C9 95°; C10-C11-C12-F13 26°  6.1
3          C1-O2-C3-O4 -62°; O2-C3-O4-H21 82°; O2-C3-C7-C8 -59°; C3-C7-C8-C9 86°; C10-C11-C12-F13 81°   6.2
4          C1-O2-C3-O4 -62°; O2-C3-O4-H21 81°; O2-C3-C7-C8 -60°; C3-C7-C8-C9 86°; C10-C11-C12-F13 125°  6.5
5          C1-O2-C3-O4 -59°; O2-C3-O4-H21 80°; O2-C3-C7-C8 62°; C3-C7-C8-C9 -92°; C10-C11-C12-F13 89°   8.8

CO[C@@](O)(C=O)CC(F)F

conformer  shape                                                                                                                       energy above the lowest (kJ/mol)
1          C1-O2-C3-O4 -53°; O2-C3-O4-H14 114°; O2-C3-C5-O6 -122°; O2-C3-C7-C8 -45°; C3-C7-C8-F9 177°; hydrogen bond O4-H···O6 2.00 Å  0.0
2          C1-O2-C3-O4 53°; O2-C3-O4-H14 100°; O2-C3-C5-O6 -120°; O2-C3-C7-C8 -45°; C3-C7-C8-F9 176°; hydrogen bond O4-H···O6 2.01 Å   5.0
3          C1-O2-C3-O4 -61°; O2-C3-O4-H14 -73°; O2-C3-C5-O6 77°; O2-C3-C7-C8 50°; C3-C7-C8-F9 60°                                      6.6
4          C1-O2-C3-O4 -49°; O2-C3-O4-H14 110°; O2-C3-C5-O6 -118°; O2-C3-C7-C8 63°; C3-C7-C8-F9 -164°; hydrogen bond O4-H···O6 2.04 Å  8.0
5          C1-O2-C3-O4 60°; O2-C3-O4-H14 -147°; O2-C3-C5-O6 126°; O2-C3-C7-C8 -178°; C3-C7-C8-F9 -62°                                  14.3